Conformers, computed (isolated molecules, atoms numbered as in the SMILES, hydrogens last, machine-learned potential, ±0.4 kJ/mol)

O=C(N[C@]12CCO[C@@H]1NCO2)c1ncnc2cnnnc12

conformer	shape	relative energy (kJ/mol)
1	O1-C2-N3-C4 176°; C2-N3-C4-C5 -95°; O1-C2-C12-N13 -96°	0.0
2	O1-C2-N3-C4 6°; C2-N3-C4-C5 -69°; O1-C2-C12-N13 12°; hydrogen bond N3-H···N20 1.94 Å	4.8
3	O1-C2-N3-C4 -179°; C2-N3-C4-C5 -87°; O1-C2-C12-N13 -97°	5.8
4	O1-C2-N3-C4 -1°; C2-N3-C4-C5 16°; O1-C2-C12-N13 -6°; hydrogen bond N3-H···N20 1.90 Å	6.6

O=C(N[C@]12CCOC[C@H]1CCN2)[C@H]1COCC[C@H]2CS[C@]21O

conformer	shape	relative energy (kJ/mol)
1	O1-C2-N3-C4 1°; C2-N3-C4-C5 -74°; O1-C2-C13-C14 158°; S20-C21-O22-H46 95°; hydrogen bond N12-H···O1 2.23 Å; hydrogen bond O22-H···O1 1.93 Å	0.0
2	O1-C2-N3-C4 -4°; C2-N3-C4-C5 -70°; O1-C2-C13-C14 3°; S20-C21-O22-H46 -44°; hydrogen bond N3-H···O22 2.00 Å; hydrogen bond N12-H···O1 2.22 Å	0.8
3	O1-C2-N3-C4 2°; C2-N3-C4-C5 -72°; O1-C2-C13-C14 -110°; S20-C21-O22-H46 61°; hydrogen bond N12-H···O1 2.25 Å; hydrogen bond O22-H···O1 2.05 Å	7.9
4	O1-C2-N3-C4 8°; C2-N3-C4-C5 -70°; O1-C2-C13-C14 -117°; S20-C21-O22-H46 68°; N3 on C4 axial; N12 on C4 equatorial; C10 on C9 axial; hydrogen bond O22-H···O1 1.97 Å	15.2
5	O1-C2-N3-C4 -8°; C2-N3-C4-C5 -69°; O1-C2-C13-C14 4°; S20-C21-O22-H46 -41°; hydrogen bond N3-H···O22 1.93 Å; hydrogen bond N12-H···O1 2.19 Å	20.2

O=C(N[C@]12CCOC[C@H]1CCN2)[C@H]1COCC[C@@H]2CS[C@]21O

conformer	shape	relative energy (kJ/mol)
1	O1-C2-N3-C4 10°; C2-N3-C4-C5 -70°; O1-C2-C13-C14 150°; S20-C21-O22-H46 -4°; hydrogen bond N3-H···O15 2.03 Å	0.0
2	O1-C2-N3-C4 3°; C2-N3-C4-C5 -73°; O1-C2-C13-C14 44°; S20-C21-O22-H46 177°; N3 on C4 equatorial; N12 on C4 axial; C10 on C9 equatorial; hydrogen bond N12-H···O1 2.22 Å	1.1
3	O1-C2-N3-C4 0°; C2-N3-C4-C5 -71°; O1-C2-C13-C14 -49°; S20-C21-O22-H46 -25°	6.0
4	O1-C2-N3-C4 -2°; C2-N3-C4-C5 67°; O1-C2-C13-C14 32°; S20-C21-O22-H46 -24°	9.5

O=C(N[C@]12CCOC[C@@H]1CCN2)[C@H]1COCC[C@H]2CS[C@]21O

conformer	shape	relative energy (kJ/mol)
1	O1-C2-N3-C4 5°; C2-N3-C4-C5 -76°; O1-C2-C13-C14 -120°; S20-C21-O22-H46 62°; N3 on C4 axial; N12 on C4 equatorial; C10 on C9 equatorial; hydrogen bond N12-H···O1 2.28 Å; hydrogen bond O22-H···O1 2.09 Å	0.0
2	O1-C2-N3-C4 0°; C2-N3-C4-C5 -75°; O1-C2-C13-C14 -3°; S20-C21-O22-H46 -36°; N3 on C4 axial; N12 on C4 equatorial; C10 on C9 equatorial; hydrogen bond N3-H···O22 2.02 Å; hydrogen bond N12-H···O1 2.22 Å	2.7
3	O1-C2-N3-C4 -3°; C2-N3-C4-C5 -78°; O1-C2-C13-C14 179°; S20-C21-O22-H46 89°; hydrogen bond N12-H···O1 2.16 Å; hydrogen bond O22-H···O1 1.78 Å	11.6
4	O1-C2-N3-C4 -8°; C2-N3-C4-C5 -79°; O1-C2-C13-C14 -121°; S20-C21-O22-H46 69°; hydrogen bond N3-H···O7 2.24 Å; hydrogen bond N12-H···O1 2.14 Å; hydrogen bond O22-H···O1 1.95 Å	14.2
5	O1-C2-N3-C4 -7°; C2-N3-C4-C5 -77°; O1-C2-C13-C14 -126°; S20-C21-O22-H46 64°; hydrogen bond N12-H···O1 2.14 Å; hydrogen bond O22-H···O1 2.02 Å	14.7

O=C(N[C@]12CCOC[C@H]1OCNC2)OC(=O)c1nnc([N+](=O)[O-])s1

conformer	shape	relative energy (kJ/mol)
1	O1-C2-N3-C4 0°; C2-N3-C4-C5 -62°; O1-C2-O14-C15 -180°; C2-O14-C15-O16 1°; O14-C15-C17-N18 -180°; N3 on C4 axial; C13 on C4 equatorial; O10 on C9 axial; N3 on C4 equatorial; C5 on C4 axial; C8 on C9 equatorial; hydrogen bond N3-H···O16 1.86 Å	0.0
2	O1-C2-N3-C4 5°; C2-N3-C4-C5 -63°; O1-C2-O14-C15 51°; C2-O14-C15-O16 19°; O14-C15-C17-N18 1°; N3 on C4 axial; C13 on C4 equatorial; O10 on C9 axial; N3 on C4 equatorial; C5 on C4 axial; C8 on C9 equatorial	1.8
3	O1-C2-N3-C4 1°; C2-N3-C4-C5 -62°; O1-C2-O14-C15 -178°; C2-O14-C15-O16 0°; O14-C15-C17-N18 2°; N3 on C4 axial; C13 on C4 equatorial; O10 on C9 axial; N3 on C4 equatorial; C5 on C4 axial; C8 on C9 equatorial; hydrogen bond N3-H···O16 1.86 Å	1.9
4	O1-C2-N3-C4 6°; C2-N3-C4-C5 -63°; O1-C2-O14-C15 -75°; C2-O14-C15-O16 -14°; O14-C15-C17-N18 170°; N3 on C4 axial; C13 on C4 equatorial; O10 on C9 axial; N3 on C4 equatorial; C5 on C4 axial; C8 on C9 equatorial	8.3

O=C(N[C@]12CCS[C@H]1C2)[C@H]1CCC[C@@H]2CCN[C@H]2C1

conformer	shape	relative energy (kJ/mol)
1	O1-C2-N3-C4 -4°; C2-N3-C4-C5 -79°; O1-C2-C10-C11 -70°	0.0
2	O1-C2-N3-C4 -170°; C2-N3-C4-C5 71°; O1-C2-C10-C11 -74°	1.7
3	O1-C2-N3-C4 -7°; C2-N3-C4-C5 -75°; O1-C2-C10-C11 -17°	3.4
4	O1-C2-N3-C4 2°; C2-N3-C4-C5 62°; O1-C2-C10-C11 -113°	3.8